Reaction energies, computed (gas phase, 298.15 K, machine-learned potential, ±0.6 kcal/mol):

{"reaction": "O=Cc1cc(=O)cco1 + water, O → O=c1ccoc(C(O)O)c1", "type": "hydration of the carbonyl group", "reaction_enthalpy_kcal_per_mol": -6.4, "delta_g_kcal_per_mol": 4.7, "log10_k": -3.5}
{"reaction": "O=Cc1cc(=O)cco1 + chlorine, ClCl → O=Cc1occc(=O)c1Cl + hydrogen chloride, Cl", "type": "chlorination of the aromatic ring", "reaction_enthalpy_kcal_per_mol": -24.5, "delta_g_kcal_per_mol": -24.0, "log10_k": 17.6}
{"reaction": "O=Cc1cc(=O)cco1 + hydrogen, [H][H] → O=c1ccoc(CO)c1", "type": "hydrogenation of the C=O bond", "reaction_enthalpy_kcal_per_mol": -19.1, "delta_g_kcal_per_mol": -10.6, "log10_k": 7.8}
{"reaction": "O=Cc1cc(=O)cco1 + hydrogen peroxide, OO → O=C(O)c1cc(=O)cco1 + water, O", "type": "oxidation of the C(=O)-H group with hydrogen peroxide", "reaction_enthalpy_kcal_per_mol": -85.9, "delta_g_kcal_per_mol": -84.5, "log10_k": 62.0}
{"reaction": "O=Cc1cc(=O)cco1 + hydrogen cyanide, C#N → N#CC(O)c1cc(=O)cco1", "type": "addition of hydrogen cyanide to the carbonyl group", "reaction_enthalpy_kcal_per_mol": -11.0, "delta_g_kcal_per_mol": -0.2, "log10_k": 0.2}
{"reaction": "O=Cc1cc(=O)cco1 + methane, C → formaldehyde, C=O + Cc1cc(=O)cco1", "type": "exchange of groups with methane", "reaction_enthalpy_kcal_per_mol": 5.2, "delta_g_kcal_per_mol": 3.8, "log10_k": -2.8}
{"reaction": "O=Cc1cc(=O)cco1 + nitric acid, O[N+](=O)[O-] → O=Cc1occc(=O)c1[N+](=O)[O-] + water, O", "type": "nitration of the aromatic ring with nitric acid", "reaction_enthalpy_kcal_per_mol": -17.7, "delta_g_kcal_per_mol": -16.7, "log10_k": 12.2}
{"reaction": "O=Cc1cc(=O)cco1 + chlorine, ClCl → O=Cc1cc(=O)c(Cl)co1 + hydrogen chloride, Cl", "type": "chlorination of the aromatic ring", "reaction_enthalpy_kcal_per_mol": -25.4, "delta_g_kcal_per_mol": -24.9, "log10_k": 18.2}
{"reaction": "O=c1ccoc(-c2ccc(C(F)(F)F)cc2)c1 + chlorine, ClCl → O=c1cc(Cl)oc(-c2ccc(C(F)(F)F)cc2)c1 + hydrogen chloride, Cl", "type": "chlorination of the aromatic ring", "reaction_enthalpy_kcal_per_mol": -27.5, "delta_g_kcal_per_mol": -26.8, "log10_k": 19.7}
{"reaction": "O=c1ccoc(-c2ccc(C(F)(F)F)cc2)c1 + nitric acid, O[N+](=O)[O-] → O=c1ccoc(-c2ccc(C(F)(F)F)cc2[N+](=O)[O-])c1 + water, O", "type": "nitration of the aromatic ring with nitric acid", "reaction_enthalpy_kcal_per_mol": -23.0, "delta_g_kcal_per_mol": -21.3, "log10_k": 15.6}
{"reaction": "O=c1ccoc(-c2ccc(C(F)(F)F)cc2)c1 + methane, C → Cc1ccc(-c2cc(=O)cco2)cc1 + fluoroform, FC(F)F", "type": "exchange of groups with methane", "reaction_enthalpy_kcal_per_mol": 4.1, "delta_g_kcal_per_mol": 1.5, "log10_k": -1.1}
{"reaction": "O=c1ccoc(-c2ccc(C(F)(F)F)cc2)c1 + nitric acid, O[N+](=O)[O-] → O=c1ccoc(-c2ccc(C(F)(F)F)c([N+](=O)[O-])c2)c1 + water, O", "type": "nitration of the aromatic ring with nitric acid", "reaction_enthalpy_kcal_per_mol": -20.9, "delta_g_kcal_per_mol": -19.1, "log10_k": 14.0}
{"reaction": "O=c1ccoc(-c2ccc(C(F)(F)F)cc2)c1 + chlorine, ClCl → O=c1ccoc(-c2ccc(C(F)(F)F)cc2)c1Cl + hydrogen chloride, Cl", "type": "chlorination of the aromatic ring", "reaction_enthalpy_kcal_per_mol": -24.0, "delta_g_kcal_per_mol": -23.3, "log10_k": 17.1}